A relaxed molecule, calculated positions (Å). Atoms in the order of the SMILES, hydrogens last

O=C(O)C/N=C\C=C\CCO

{"atoms": ["O", "C", "O", "C", "N", "C", "C", "C", "C", "C", "O", "H", "H", "H", "H", "H", "H", "H", "H", "H", "H", "H"],
 "positions": [[-5.109, 0.198, -0.781], [-4.128, -0.288, -1.273], [-4.169, -1.113, -2.32], [-2.729, -0.006, -0.741], [-1.736, -0.72, -1.524], [-0.5, -0.608, -1.226], [0.086, 0.179, -0.148], [1.412, 0.198, 0.044], [2.1, 0.95, 1.134], [3.003, 0.041, 1.965], [4.023, -0.558, 1.185], [-3.24, -1.35, -2.504], [-2.583, 1.076, -0.781], [-2.719, -0.303, 0.309], [0.201, -1.163, -1.846], [-0.567, 0.749, 0.5], [2.047, -0.386, -0.614], [1.368, 1.43, 1.785], [2.719, 1.741, 0.699], [2.423, -0.783, 2.377], [3.426, 0.605, 2.799], [4.67, 0.114, 0.963]]}

Bonds of each atom but hydrogen, with their lengths:
O1: C2 1.200
C2: O1 1.200, O3 1.334, C4 1.523
O3: C2 1.334, H12 0.976
C4: C2 1.523, N5 1.452, H13 1.093, H14 1.091
N5: C4 1.452, C6 1.276
C6: N5 1.276, C7 1.458, H15 1.088
C7: C6 1.458, C8 1.340, H16 1.082
C8: C7 1.340, C9 1.492, H17 1.085
C9: C8 1.492, C10 1.527, H18 1.091, H19 1.095
C10: C9 1.527, O11 1.417, H20 1.089, H21 1.092
O11: C10 1.417, H22 0.959